Geometry and vibrations, computed (gas phase, Å, at the energy minimum)

COc1nocc1[P@](CO)CC=O, C7H10NO4P:

23
COc1nocc1[P@](CO)CC=O
H -2.28 -2.70 0.61
H 0.07 -1.77 -2.51
H -1.55 2.79 0.12
H 1.94 -1.22 1.73
H 1.36 0.92 -1.96
H -0.01 3.32 0.84
O -0.61 0.68 -2.23
C -1.12 0.30 0.81
H 1.55 0.80 0.59
C 2.07 -1.06 0.65
C 0.79 -1.22 -1.91
C 0.50 0.25 -2.05
O 2.32 0.29 0.33
O -0.25 1.32 0.77
C -0.83 2.62 0.91
H -1.32 2.71 1.88
N -2.35 0.46 1.19
H 1.80 -1.45 -2.24
C -0.79 -1.05 0.47
P 0.66 -1.91 -0.18
H 2.96 -1.62 0.36
O -2.92 -0.82 1.12
C -1.98 -1.67 0.71

Vibrational wavenumbers, cm⁻¹: 38, 47, 59, 114, 124, 140, 158, 182, 200, 221, 253, 279, 306, 399, 414, 450, 500, 568, 579, 594, 643, 694, 710, 734, 836, 882, 885, 915, 955, 963, 1032, 1039, 1077, 1152, 1171, 1188, 1199, 1218, 1228, 1236, 1285, 1325, 1415, 1424, 1443, 1452, 1469, 1476, 1495, 1509, 1541, 1624, 1753, 2989, 3008, 3052, 3064, 3088, 3120, 3152, 3181, 3265, 3737
Zero-point energy: 109.0 kcal/mol
Entropy at 298.15 K (vibrations below 60 cm^-1 counted as 60): 488.3 J/(mol K)
Rotational constants (GHz): 0.904, 0.648, 0.563

CCCOC(=N)COC(F)(F)F, C6H10F3NO2:

22
CCCOC(=N)COC(F)(F)F
H 1.80 -1.29 -1.29
H -1.13 0.99 1.29
C -0.20 0.55 1.63
H -1.89 -0.72 -2.10
C 0.01 -1.70 -2.45
H -1.85 -1.68 -3.57
O 0.12 -0.49 -0.41
H 1.12 0.12 -2.10
C 0.72 0.33 0.46
F -0.53 0.64 4.37
H 0.61 -2.02 -3.30
H -0.24 -2.60 -1.88
F -1.40 2.32 3.37
C -1.26 -1.02 -2.93
C -0.24 1.72 3.65
H 2.13 1.41 1.05
N 1.87 0.81 0.27
O 0.46 1.43 2.54
C 0.86 -0.81 -1.59
H -1.02 -0.13 -3.51
H -0.41 -0.41 2.11
F 0.49 2.54 4.39

Vibrational wavenumbers, cm⁻¹: 16, 35, 64, 74, 98, 136, 173, 183, 232, 262, 314, 354, 438, 458, 490, 560, 626, 629, 644, 726, 773, 883, 902, 904, 925, 955, 985, 1049, 1087, 1129, 1137, 1139, 1183, 1200, 1273, 1273, 1281, 1308, 1314, 1364, 1386, 1415, 1422, 1472, 1488, 1505, 1509, 1517, 1520, 1734, 3042, 3044, 3057, 3071, 3085, 3110, 3117, 3127, 3130, 3528
Zero-point energy: 107.0 kcal/mol
Entropy at 298.15 K (vibrations below 60 cm^-1 counted as 60): 474.5 J/(mol K)
Rotational constants (GHz): 2.338, 0.332, 0.313

CC#C[C@H]1CC[C@H](C(C)(C)C)C1, C12H20:

32
CC#C[C@H]1CC[C@H](C(C)(C)C)C1
H 0.50 2.71 1.03
H -0.72 -1.35 -2.12
C 3.21 0.89 -0.08
H 1.72 -1.11 -1.82
H -5.48 -1.67 -1.45
H 2.40 0.83 2.52
H 1.58 -1.54 -0.13
H -5.75 -0.69 -0.00
C 0.80 0.45 -0.56
H -0.30 -2.73 -1.11
C -3.76 -1.35 -0.27
H -5.52 -2.43 0.14
C -1.12 -1.00 -0.04
H 0.90 1.06 -1.46
H 0.70 0.45 2.25
H 3.50 -0.16 -0.18
C 1.79 1.04 0.46
H -0.85 0.99 0.82
C -5.20 -1.54 -0.40
H 1.95 -0.70 1.77
C -0.30 -1.65 -1.16
C -2.57 -1.19 -0.15
H -1.30 0.98 -0.87
C 1.08 -1.02 -0.95
H 2.22 2.99 1.31
H 3.93 1.37 0.59
H 3.31 1.36 -1.06
H -0.78 -1.41 0.91
C 1.70 0.36 1.82
C 1.50 2.53 0.63
H 1.56 3.05 -0.33
C -0.69 0.47 -0.12

Vibrational wavenumbers, cm⁻¹: 16, 33, 66, 93, 111, 193, 218, 245, 254, 267, 279, 292, 308, 340, 363, 383, 428, 460, 494, 512, 519, 611, 728, 808, 849, 870, 923, 938, 948, 950, 959, 972, 1005, 1019, 1032, 1040, 1057, 1057, 1112, 1117, 1146, 1187, 1204, 1240, 1253, 1264, 1288, 1294, 1316, 1327, 1331, 1340, 1377, 1389, 1401, 1403, 1420, 1429, 1484, 1490, 1491, 1493, 1494, 1495, 1499, 1513, 1514, 1518, 1524, 2313, 3019, 3022, 3023, 3026, 3032, 3045, 3046, 3049, 3063, 3094, 3098, 3101, 3103, 3106, 3107, 3109, 3113, 3116, 3118, 3119
Zero-point energy: 182.7 kcal/mol
Entropy at 298.15 K (vibrations below 60 cm^-1 counted as 60): 486.1 J/(mol K)
Rotational constants (GHz): 2.101, 0.413, 0.382

C[C@H](O[C@]1(N)[C@@H](Oc2cccnc2)[C@@H]1[N+](=O)[O-])S(C)(=O)=O, C11H15N3O6S:

36
C[C@H](O[C@]1(N)[C@@H](Oc2cccnc2)[C@@H]1[N+](=O)[O-])S(C)(=O)=O
H -3.73 2.80 1.01
S -2.35 2.34 -0.84
O -1.06 0.32 0.33
C -2.71 3.06 0.73
C 1.30 0.08 0.74
O 0.75 3.60 1.39
C 0.22 0.49 -0.20
H 1.81 2.07 -0.17
H 4.53 -1.88 -0.36
C -3.38 -0.04 0.12
H -3.27 -1.12 0.15
N 0.38 0.27 -1.58
H 2.37 -5.59 -0.50
O -3.49 2.49 -1.70
C 2.41 -4.53 -0.34
H 1.22 -0.24 -1.80
H 0.33 -2.17 0.45
H -4.27 0.21 -0.46
N 1.27 -3.94 -0.01
H 0.31 1.12 -2.12
H 4.52 -4.36 -0.75
H -2.00 2.70 1.47
C -2.16 0.57 -0.52
O 2.47 -0.49 0.27
C 3.61 -3.83 -0.48
H -3.50 0.32 1.14
N 0.61 2.39 1.54
C 1.27 -2.62 0.19
C 1.13 1.54 0.47
O -1.07 2.82 -1.27
C 3.63 -2.47 -0.27
O 0.04 1.86 2.48
H -2.61 4.13 0.59
H 0.96 -0.25 1.72
H -1.98 0.17 -1.52
C 2.43 -1.85 0.08

Vibrational wavenumbers, cm⁻¹: 28, 40, 46, 56, 67, 85, 96, 118, 158, 165, 182, 208, 214, 228, 241, 244, 257, 285, 302, 316, 336, 346, 417, 419, 429, 449, 465, 511, 518, 534, 566, 593, 624, 666, 671, 706, 720, 751, 785, 804, 811, 818, 835, 883, 919, 944, 954, 971, 976, 980, 998, 1020, 1036, 1048, 1059, 1086, 1104, 1126, 1136, 1146, 1154, 1183, 1203, 1221, 1254, 1267, 1284, 1301, 1328, 1335, 1355, 1359, 1368, 1371, 1402, 1417, 1454, 1461, 1471, 1490, 1498, 1509, 1520, 1594, 1625, 1638, 1647, 3058, 3063, 3065, 3141, 3155, 3159, 3168, 3180, 3183, 3185, 3201, 3215, 3240, 3526, 3629
Zero-point energy: 172.1 kcal/mol
Entropy at 298.15 K (vibrations below 60 cm^-1 counted as 60): 616.4 J/(mol K)
Rotational constants (GHz): 0.557, 0.173, 0.151